**Geometry and vibrations (computed, isolated molecules, Å, at the energy minimum)**

CO[C@@H]1CC[C@@H](S(=O)(=O)c2cc(O)cs2)[C@H](O)[C@H](/C=N\O)C1, C13H19NO6S2:

41
CO[C@@H]1CC[C@@H](S(=O)(=O)c2cc(O)cs2)[C@H](O)[C@H](/C=N\O)C1 C13H19NO6S2
C 2.66 -2.57 2.47
O 1.65 -1.61 2.28
C 0.56 -2.08 1.47
C 0.99 -2.30 0.01
C 1.95 -1.25 -0.55
C 1.39 0.15 -0.83
S 0.57 0.13 -2.44
O 1.60 0.22 -3.43
O -0.38 -0.95 -2.48
C -0.35 1.61 -2.45
C -1.63 1.71 -1.96
C -2.00 3.07 -1.76
O -3.19 3.46 -1.25
C -1.02 3.95 -2.13
S 0.38 3.14 -2.71
C 0.57 0.79 0.30
O 1.38 1.02 1.43
C -0.73 0.03 0.63
C -1.75 1.02 1.10
N -3.01 1.01 0.88
O -3.38 -0.13 0.14
C -0.59 -1.09 1.66
H 2.24 -3.49 2.87
H 3.36 -2.15 3.19
H 3.20 -2.80 1.55
H 0.25 -3.04 1.88
H 0.11 -2.40 -0.61
H 1.51 -3.26 -0.05
H 2.37 -1.63 -1.48
H 2.78 -1.12 0.13
H 2.23 0.83 -1.01
H -2.25 0.86 -1.73
H -3.47 2.81 -0.59
H -1.06 5.02 -2.11
H 0.29 1.79 -0.04
H 1.63 0.17 1.82
H -1.11 -0.42 -0.29
H -1.42 1.88 1.68
H -4.34 -0.05 0.10
H -0.49 -0.67 2.67
H -1.53 -1.65 1.65

Harmonic vibrations (cm^-1): 45, 46, 72, 78, 84, 97, 114, 132, 138, 155, 172, 203, 218, 230, 253, 264, 274, 285, 295, 308, 323, 328, 338, 359, 362, 392, 398, 442, 462, 500, 519, 550, 559, 580, 600, 620, 633, 643, 673, 684, 727, 752, 764, 766, 784, 846, 865, 882, 896, 907, 920, 937, 953, 980, 987, 1038, 1049, 1056, 1087, 1106, 1115, 1138, 1152, 1175, 1177, 1184, 1189, 1212, 1215, 1227, 1240, 1265, 1278, 1293, 1304, 1317, 1331, 1352, 1358, 1368, 1375, 1382, 1389, 1400, 1403, 1419, 1429, 1436, 1465, 1478, 1486, 1490, 1493, 1498, 1509, 1522, 1613, 1699, 3001, 3014, 3049, 3054, 3056, 3061, 3070, 3078, 3093, 3096, 3108, 3112, 3146, 3163, 3224, 3256, 3635, 3745, 3835
Zero-point energy: 205.7 kcal/mol
Entropy at 298.15 K (vibrations below 60 cm^-1 counted as 60): 627.2 J/(mol K)
Rotational constants (GHz): 0.377, 0.210, 0.168

CO[C@@H]1CC[C@H](S(=O)(=O)c2cc(O)cs2)[C@@H](O)[C@@H](/C=N\O)C1, C13H19NO6S2:

41
CO[C@@H]1CC[C@H](S(=O)(=O)c2cc(O)cs2)[C@@H](O)[C@@H](/C=N\O)C1 C13H19NO6S2
C 3.41 2.05 -1.71
O 2.83 0.80 -1.40
C 1.49 0.66 -1.86
C 0.52 1.40 -0.95
C 0.35 0.82 0.46
C -0.46 -0.47 0.44
S -1.38 -0.69 1.95
O -2.09 -1.94 1.84
O -0.52 -0.43 3.07
C -2.58 0.59 1.92
C -3.72 0.61 1.18
C -4.45 1.81 1.39
O -5.62 2.01 0.74
C -3.84 2.65 2.28
S -2.38 1.99 2.88
C 0.32 -1.79 0.22
O -0.53 -2.75 -0.39
C 1.54 -1.61 -0.69
C 2.10 -2.97 -1.00
N 2.89 -3.64 -0.26
O 3.18 -2.96 0.93
C 1.24 -0.84 -1.98
H 4.45 2.00 -1.39
H 2.92 2.87 -1.19
H 3.38 2.24 -2.78
H 1.42 1.10 -2.86
H -0.46 1.43 -1.44
H 0.85 2.44 -0.86
H -0.16 1.56 1.07
H 1.32 0.65 0.93
H -1.23 -0.42 -0.34
H -4.05 -0.19 0.53
H -6.00 2.85 1.01
H -4.19 3.61 2.63
H 0.69 -2.16 1.18
H -1.23 -2.93 0.24
H 2.30 -1.07 -0.13
H 1.82 -3.47 -1.92
H 3.79 -3.56 1.36
H 0.21 -1.02 -2.31
H 1.90 -1.21 -2.77

Harmonic vibrations (cm^-1): 21, 27, 40, 45, 50, 72, 80, 104, 130, 143, 161, 175, 189, 215, 234, 239, 277, 293, 296, 298, 304, 321, 340, 355, 375, 388, 404, 437, 455, 481, 492, 500, 524, 542, 553, 571, 608, 624, 664, 689, 720, 729, 735, 779, 831, 863, 866, 888, 889, 897, 909, 923, 952, 984, 1011, 1017, 1053, 1060, 1083, 1110, 1128, 1138, 1154, 1158, 1165, 1171, 1184, 1197, 1202, 1217, 1221, 1251, 1256, 1278, 1286, 1310, 1315, 1335, 1355, 1361, 1371, 1380, 1389, 1398, 1403, 1407, 1415, 1445, 1452, 1477, 1485, 1491, 1493, 1499, 1508, 1517, 1597, 1708, 2982, 3000, 3030, 3032, 3044, 3052, 3057, 3059, 3082, 3089, 3102, 3110, 3139, 3184, 3231, 3239, 3771, 3847, 3849
Zero-point energy: 204.5 kcal/mol
Entropy at 298.15 K (vibrations below 60 cm^-1 counted as 60): 652.4 J/(mol K)
Rotational constants (GHz): 0.392, 0.148, 0.128